## Bond dissociation enthalpies (calculated, gas phase, 298.15 K, machine-learned potential, ±0.5 kcal/mol)

### CC(CCC(=O)O)c1ccccc1

| bond | radicals formed | bond dissociation enthalpy (kcal/mol) |
| --- | --- | --- |
| C-H | CC(CCC(=O)O)c1cc[c]cc1 + [H] (hydrogen atom) | 112.9 |
| C-H | CC(CCC(=O)O)c1[c]cccc1 + [H] (hydrogen atom) | 112.7 |
| C-H | CC(CCC(=O)O)c1c[c]ccc1 + [H] (hydrogen atom) | 112.4 |
| C-O | CC(CC[C]=O)c1ccccc1 + [OH] (hydroxyl radical) | 109.5 |
| O-H | CC(CCC([O])=O)c1ccccc1 + [H] (hydrogen atom) | 109.4 |
| C-C | C[CH]CCC(=O)O + [c]1ccccc1 (phenyl radical) | 102.0 |
| C-H | [CH2]C(CCC(=O)O)c1ccccc1 + [H] (hydrogen atom) | 101.7 |
| C-H | CC([CH]CC(=O)O)c1ccccc1 + [H] (hydrogen atom) | 100.0 |
| C-H | CC(C[CH]C(=O)O)c1ccccc1 + [H] (hydrogen atom) | 95.0 |
| C-C | [CH2]CC(C)c1ccccc1 + O=[C]O | 93.9 |
| C-H | C[C](CCC(=O)O)c1ccccc1 + [H] (hydrogen atom) | 88.2 |
| C-C | [CH2]C(C)c1ccccc1 + [CH2]C(=O)O | 87.3 |
| C-C | [CH3] (methyl radical) + O=C(O)CC[CH]c1ccccc1 | 78.0 |
| C-C | C[CH]c1ccccc1 + [CH2]CC(=O)O | 77.4 |

### CC(CCC(C)(C)C)C(=O)O

| bond | radicals formed | bond dissociation enthalpy (kcal/mol) |
| --- | --- | --- |
| C-O | CC([C]=O)CCC(C)(C)C + [OH] (hydroxyl radical) | 109.4 |
| O-H | CC(CCC(C)(C)C)C([O])=O + [H] (hydrogen atom) | 109.2 |
| C-H | [CH2]C(CCC(C)(C)C)C(=O)O + [H] (hydrogen atom) | 102.2 |
| C-H | [CH2]C(C)(C)CCC(C)C(=O)O + [H] (hydrogen atom) | 101.8 |
| C-H | CC(C[CH]C(C)(C)C)C(=O)O + [H] (hydrogen atom) | 99.0 |
| C-H | CC([CH]CC(C)(C)C)C(=O)O + [H] (hydrogen atom) | 98.8 |
| C-C | C[CH]CCC(C)(C)C + O=[C]O | 91.7 |
| C-H | C[C](CCC(C)(C)C)C(=O)O + [H] (hydrogen atom) | 90.3 |
| C-C | [CH2]C(C)C(=O)O + [CH2]C(C)(C)C | 89.7 |
| C-C | C[C](C)CCC(C)C(=O)O + [CH3] (methyl radical) | 86.9 |
| C-C | [CH2]CC(C)C(=O)O + C[C](C)C (tert-butyl radical) | 86.2 |
| C-C | [CH3] (methyl radical) + CC(C)(C)CC[CH]C(=O)O | 82.8 |
| C-C | C[CH]C(=O)O + [CH2]CC(C)(C)C | 81.4 |